## Vibrations (computed, isolated molecules, harmonic)

### NN[C@]1(CC(=O)C2CCC2)CC[C@@H]2CCCC[C@@H]2CC1, C17H30N2O

Harmonic vibrations (cm^-1): 19, 30, 36, 84, 93, 117, 127, 130, 156, 163, 198, 224, 250, 270, 275, 307, 311, 317, 337, 366, 386, 404, 407, 421, 456, 501, 525, 539, 563, 591, 604, 624, 685, 712, 749, 782, 788, 806, 818, 844, 859, 866, 890, 897, 906, 923, 930, 935, 944, 947, 961, 967, 994, 995, 1019, 1027, 1039, 1061, 1067, 1076, 1087, 1098, 1115, 1124, 1132, 1142, 1148, 1156, 1172, 1184, 1211, 1216, 1237, 1244, 1247, 1251, 1256, 1264, 1279, 1282, 1284, 1290, 1300, 1309, 1324, 1327, 1342, 1353, 1360, 1368, 1370, 1377, 1386, 1388, 1397, 1400, 1405, 1412, 1421, 1450, 1483, 1483, 1487, 1489, 1491, 1492, 1497, 1502, 1508, 1514, 1517, 1520, 1680, 1761, 2994, 3008, 3009, 3010, 3016, 3016, 3020, 3021, 3025, 3028, 3032, 3054, 3056, 3056, 3061, 3062, 3064, 3068, 3070, 3073, 3077, 3078, 3091, 3113, 3120, 3131, 3143, 3457, 3546, 3573
Zero-point energy: 287.2 kcal/mol
Entropy at 298.15 K (vibrations below 60 cm^-1 counted as 60): 590.5 J/(mol K)
Rotational constants (GHz): 0.637, 0.172, 0.152

### NN[C@@]1(CC(=O)C2CCC2)CC[C@@H]2CCCC[C@@H]2CC1, C17H30N2O

Harmonic vibrations (cm^-1): 30, 32, 50, 69, 90, 117, 131, 153, 168, 180, 195, 237, 242, 271, 290, 300, 316, 319, 356, 371, 384, 401, 425, 437, 460, 490, 518, 540, 583, 591, 620, 637, 702, 751, 763, 778, 789, 807, 826, 851, 866, 869, 881, 889, 908, 928, 935, 939, 947, 953, 965, 995, 998, 999, 1020, 1032, 1048, 1066, 1068, 1073, 1091, 1100, 1112, 1115, 1126, 1136, 1152, 1163, 1178, 1191, 1194, 1221, 1229, 1238, 1244, 1253, 1259, 1262, 1280, 1285, 1287, 1290, 1292, 1304, 1321, 1325, 1333, 1340, 1353, 1366, 1370, 1377, 1386, 1388, 1390, 1399, 1402, 1412, 1419, 1474, 1482, 1484, 1488, 1490, 1492, 1493, 1498, 1505, 1506, 1510, 1512, 1532, 1664, 1734, 2993, 3006, 3006, 3008, 3016, 3021, 3022, 3026, 3033, 3036, 3055, 3057, 3059, 3062, 3064, 3065, 3072, 3073, 3075, 3077, 3079, 3088, 3089, 3109, 3118, 3135, 3147, 3456, 3482, 3577
Zero-point energy: 287.6 kcal/mol
Entropy at 298.15 K (vibrations below 60 cm^-1 counted as 60): 586.9 J/(mol K)
Rotational constants (GHz): 0.549, 0.203, 0.165

### NN[C@]1(CC(=O)c2ccc3ocnc3c2)CCCN1, C13H16N4O2

Harmonic vibrations (cm^-1): 22, 29, 57, 81, 105, 122, 155, 176, 242, 242, 259, 273, 295, 336, 356, 400, 408, 425, 456, 461, 532, 578, 582, 602, 617, 632, 660, 701, 738, 777, 800, 818, 828, 839, 863, 870, 884, 897, 912, 924, 939, 944, 945, 983, 989, 1006, 1020, 1045, 1088, 1099, 1128, 1128, 1134, 1160, 1170, 1195, 1214, 1236, 1243, 1262, 1287, 1293, 1306, 1322, 1328, 1328, 1345, 1359, 1378, 1393, 1442, 1447, 1465, 1492, 1507, 1512, 1532, 1539, 1564, 1645, 1661, 1668, 1730, 2951, 3028, 3062, 3066, 3082, 3090, 3116, 3128, 3210, 3221, 3224, 3279, 3425, 3531, 3565, 3569
Zero-point energy: 181.5 kcal/mol
Entropy at 298.15 K (vibrations below 60 cm^-1 counted as 60): 532.9 J/(mol K)
Rotational constants (GHz): 0.984, 0.165, 0.155